Reaction energies, calculated (gas phase, 298.15 K, machine-learned potential, ±3 kJ/mol)

reaction,type,reaction enthalpy (kJ/mol),Gibbs energy of reaction (kJ/mol)
CC(=O)c1ccccc1C1CC1 + hydroxylamine (NO) → CC(=NO)c1ccccc1C1CC1 + water (O),oxime formation,-47.6,-41.8
CC(=O)c1ccccc1Cc1ccccc1 + methane (C) → acetaldehyde (CC=O) + Cc1ccccc1Cc1ccccc1,exchange of groups with methane,32.9,22.7
CC(=O)c1ccccc1N + water (O) → CC(O)(O)c1ccccc1N,hydration of the carbonyl group,-1.3,51.4